# Conformers, computed (gas phase, atoms numbered as in the SMILES, hydrogens last, ±0.4 kJ/mol)

## O=S(=O)(c1ccccc1)[C@@]1(Cl)CC[C@@H](NO)N1CO

| conformer | shape | ΔE (kJ/mol) |
| --- | --- | --- |
| 1 | O1-S2-C4-C5 157°; O1-S2-C10-Cl11 63°; C13-C14-N15-O16 -175°; C14-N15-O16-H31 -87°; C14-N17-C18-O19 92°; hydrogen bond O16-H···O19 2.08 Å; hydrogen bond O19-H···O1 2.08 Å | 0.00 |
| 2 | O1-S2-C4-C5 -12°; O1-S2-C10-Cl11 -65°; C13-C14-N15-O16 174°; C14-N15-O16-H31 123°; C14-N17-C18-O19 -57° | 2.95 |
| 3 | O1-S2-C4-C5 -143°; O1-S2-C10-Cl11 76°; C13-C14-N15-O16 59°; C14-N15-O16-H31 -128°; C14-N17-C18-O19 111°; hydrogen bond O19-H···O1 2.01 Å | 4.98 |
| 4 | O1-S2-C4-C5 -152°; O1-S2-C10-Cl11 64°; C13-C14-N15-O16 -86°; C14-N15-O16-H31 128°; C14-N17-C18-O19 -56° | 8.21 |
| 5 | O1-S2-C4-C5 20°; O1-S2-C10-Cl11 -180°; C13-C14-N15-O16 38°; C14-N15-O16-H31 87°; C14-N17-C18-O19 -35°; hydrogen bond O16-H···O1 2.03 Å | 15.79 |

## O=S(=O)(c1ccccc1)[C@@]12CC[C@@H]1CC[C@@H](C(F)F)C2

| conformer | shape | ΔE (kJ/mol) |
| --- | --- | --- |
| 1 | O1-S2-C4-C5 -150°; O1-S2-C10-C11 -40°; C15-C16-C17-F18 -61° | 0.00 |
| 2 | O1-S2-C4-C5 -153°; O1-S2-C10-C11 -37°; C15-C16-C17-F18 -61° | 4.71 |
| 3 | O1-S2-C4-C5 159°; O1-S2-C10-C11 -170°; C15-C16-C17-F18 -172° | 6.82 |
| 4 | O1-S2-C4-C5 21°; O1-S2-C10-C11 80°; C15-C16-C17-F18 -62° | 7.03 |
| 5 | O1-S2-C4-C5 -25°; O1-S2-C10-C11 69°; C15-C16-C17-F18 -61° | 9.42 |

## O=S(=O)(c1ccccc1)[C@@]12CC[C@H]1CC[C@@H](C(F)F)C2

| conformer | shape | ΔE (kJ/mol) |
| --- | --- | --- |
| 1 | O1-S2-C4-C5 -158°; O1-S2-C10-C11 -53°; C15-C16-C17-F18 -60° | 0.00 |
| 2 | O1-S2-C4-C5 154°; O1-S2-C10-C11 -174°; C15-C16-C17-F18 -175° | 3.03 |
| 3 | O1-S2-C4-C5 151°; O1-S2-C10-C11 -178°; C15-C16-C17-F18 67° | 3.14 |
| 4 | O1-S2-C4-C5 152°; O1-S2-C10-C11 -176°; C15-C16-C17-F18 60° | 7.08 |
| 5 | O1-S2-C4-C5 25°; O1-S2-C10-C11 -165°; C15-C16-C17-F18 -60° | 7.59 |

## O=S(=O)(c1ccccc1)[C@@]12CC[C@H]1CC[C@H](C(F)F)C2

| conformer | shape | ΔE (kJ/mol) |
| --- | --- | --- |
| 1 | O1-S2-C4-C5 152°; O1-S2-C10-C11 -172°; C15-C16-C17-F18 -68°; S2 on C10 axial; C11 on C10 equatorial; C12 on C13 equatorial; C17 on C16 equatorial | 0.00 |
| 2 | O1-S2-C4-C5 24°; O1-S2-C10-C11 -36°; C15-C16-C17-F18 173°; S2 on C10 axial; C11 on C10 equatorial; C12 on C13 equatorial; C17 on C16 equatorial | 0.09 |
| 3 | O1-S2-C4-C5 -26°; O1-S2-C10-C11 -169°; C15-C16-C17-F18 176°; S2 on C10 axial; C11 on C10 equatorial; C12 on C13 equatorial; C17 on C16 equatorial | 2.39 |
| 4 | O1-S2-C4-C5 -154°; O1-S2-C10-C11 -41°; C15-C16-C17-F18 -63°; S2 on C10 axial; C11 on C10 equatorial; C12 on C13 equatorial; C17 on C16 equatorial | 3.56 |
| 5 | O1-S2-C4-C5 155°; O1-S2-C10-C11 70°; C15-C16-C17-F18 -62°; S2 on C10 axial; C11 on C10 equatorial; C12 on C13 equatorial; C17 on C16 equatorial | 8.49 |

## O=S(=O)(c1ccccc1)[C@@]12O[C@H]3CCCC[C@@H]3C[C@@H]1NCS2

| conformer | shape | ΔE (kJ/mol) |
| --- | --- | --- |
| 1 | O1-S2-C4-C5 31°; O1-S2-C10-O11 -53°; S2 on C10 equatorial; S22 on C10 axial; C13 on C12 equatorial; C16 on C17 equatorial; N20 on C19 equatorial; O11 on C12 equatorial; C18 on C17 equatorial; hydrogen bond N20-H···O3 2.23 Å | 0.00 |
| 2 | O1-S2-C4-C5 14°; O1-S2-C10-O11 -167°; S2 on C10 equatorial; S22 on C10 axial; C13 on C12 equatorial; C16 on C17 equatorial; N20 on C19 equatorial; O11 on C12 equatorial; C18 on C17 equatorial; hydrogen bond N20-H···O1 2.18 Å | 2.43 |
| 3 | O1-S2-C4-C5 162°; O1-S2-C10-O11 -66°; S2 on C10 equatorial; S22 on C10 axial; C13 on C12 equatorial; C16 on C17 equatorial; N20 on C19 equatorial; O11 on C12 equatorial; C18 on C17 equatorial | 19.45 |
| 4 | O1-S2-C4-C5 161°; O1-S2-C10-O11 172° | 23.02 |
| 5 | O1-S2-C4-C5 144°; O1-S2-C10-O11 50° | 27.06 |

## O=S(=O)(c1ccccc1)[C@@H]1[C@@H]2CCCC[C@@H]2[C@@H](C(F)(F)F)S[C@H]1F

| conformer | shape | ΔE (kJ/mol) |
| --- | --- | --- |
| 1 | O1-S2-C4-C5 -164°; O1-S2-C10-C11 88°; C16-C17-C18-F19 -54° | 0.00 |
| 2 | O1-S2-C4-C5 -33°; O1-S2-C10-C11 -41°; C16-C17-C18-F19 -77°; S2 on C10 equatorial; C12 on C11 axial; C15 on C16 equatorial; C18 on C17 equatorial; F24 on C23 equatorial; C10 on C11 equatorial; C17 on C16 axial | 3.90 |
| 3 | O1-S2-C4-C5 -13°; O1-S2-C10-C11 65°; C16-C17-C18-F19 -55° | 9.99 |
| 4 | O1-S2-C4-C5 36°; O1-S2-C10-C11 -166°; C16-C17-C18-F19 -174° | 10.08 |